# Bond strengths of NN1CCN(CO)CC1 (calculated, gas phase, 298.15 K, ±2 kJ/mol)

{"bond": "O-H", "radicals_formed": "NN1CCN(C[O])CC1 + [H]", "bond_dissociation_enthalpy_kj_per_mol": 440}
{"bond": "C-H", "radicals_formed": "NN1[CH]CN(CO)CC1 + [H]", "bond_dissociation_enthalpy_kj_per_mol": 398}
{"bond": "C-H", "radicals_formed": "NN1CCN([CH]O)CC1 + [H]", "bond_dissociation_enthalpy_kj_per_mol": 393}
{"bond": "C-H", "radicals_formed": "NN1C[CH]N(CO)CC1 + [H]", "bond_dissociation_enthalpy_kj_per_mol": 390}
{"bond": "C-O", "radicals_formed": "[CH2]N1CCN(N)CC1 + [OH]", "bond_dissociation_enthalpy_kj_per_mol": 380}
{"bond": "C-N", "radicals_formed": "NN1CC[N]CC1 + [CH2]O", "bond_dissociation_enthalpy_kj_per_mol": 347}
{"bond": "N-H", "radicals_formed": "[NH]N1CCN(CO)CC1 + [H]", "bond_dissociation_enthalpy_kj_per_mol": 342}
{"bond": "N-N", "radicals_formed": "[NH2] + OCN1CC[N]CC1", "bond_dissociation_enthalpy_kj_per_mol": 270}